# Computed conformers (gas phase, atoms numbered as in the SMILES, hydrogens last, from a machine-learned potential, ±0.004 eV)

## CS(=O)(=O)/C=C\OCC(F)F

| conformer | shape | energy above the lowest (eV) |
| --- | --- | --- |
| 1 | C1-S2-C5-C6 70°; C5-C6-O7-C8 143°; C6-O7-C8-C9 -75°; O7-C8-C9-F10 -169° | 0.000 |
| 2 | C1-S2-C5-C6 65°; C5-C6-O7-C8 179°; C6-O7-C8-C9 91°; O7-C8-C9-F10 -66° | 0.040 |
| 3 | C1-S2-C5-C6 66°; C5-C6-O7-C8 163°; C6-O7-C8-C9 170°; O7-C8-C9-F10 175° | 0.042 |
| 4 | C1-S2-C5-C6 61°; C5-C6-O7-C8 -171°; C6-O7-C8-C9 83°; O7-C8-C9-F10 179° | 0.081 |

## CP(C)CO[SiH2]F

| conformer | shape | energy above the lowest (eV) |
| --- | --- | --- |
| 1 | C1-P2-C4-O5 -50°; P2-C4-O5-Si6 165°; C4-O5-Si6-F7 69° | 0.000 |
| 2 | C1-P2-C4-O5 -174°; P2-C4-O5-Si6 -90°; C4-O5-Si6-F7 -65° | 0.065 |
| 3 | C1-P2-C4-O5 174°; P2-C4-O5-Si6 -162°; C4-O5-Si6-F7 -67° | 0.068 |
| 4 | C1-P2-C4-O5 -173°; P2-C4-O5-Si6 177°; C4-O5-Si6-F7 65° | 0.071 |
| 5 | C1-P2-C4-O5 -51°; P2-C4-O5-Si6 -180°; C4-O5-Si6-F7 180° | 0.073 |

## O=C(CCO)Nc1cccc(O)c1

| conformer | shape | energy above the lowest (eV) |
| --- | --- | --- |
| 1 | O1-C2-C3-C4 8°; C2-C3-C4-O5 -64°; C3-C4-O5-H18 64°; O1-C2-N6-C7 2°; C2-N6-C7-C8 176°; hydrogen bond O5-H···O1 2.10 Å | 0.000 |
| 2 | O1-C2-C3-C4 -135°; C2-C3-C4-O5 -73°; C3-C4-O5-H18 176°; O1-C2-N6-C7 0°; C2-N6-C7-C8 -178°; hydrogen bond N6-H···O5 1.99 Å | 0.030 |
| 3 | O1-C2-C3-C4 8°; C2-C3-C4-O5 -64°; C3-C4-O5-H18 64°; O1-C2-N6-C7 0°; C2-N6-C7-C8 -2°; hydrogen bond O5-H···O1 2.10 Å | 0.032 |
| 4 | O1-C2-C3-C4 -8°; C2-C3-C4-O5 64°; C3-C4-O5-H18 -64°; O1-C2-N6-C7 -2°; C2-N6-C7-C8 5°; hydrogen bond O5-H···O1 2.10 Å | 0.063 |
| 5 | O1-C2-C3-C4 136°; C2-C3-C4-O5 73°; C3-C4-O5-H18 -177°; O1-C2-N6-C7 0°; C2-N6-C7-C8 -2°; hydrogen bond N6-H···O5 1.98 Å | 0.069 |

## N#C[C@@H]1C[C@@H](Cl)CC[C@@H]1F

| conformer | shape | energy above the lowest (eV) |
| --- | --- | --- |
| 1 | C2 on C3 axial; Cl6 on C5 equatorial; F10 on C9 equatorial | 0.000 |
| 2 | differs in other angles | 0.246 |
| 3 | differs in other angles | 0.276 |
| 4 | differs in other angles | 0.300 |

## N#C[C@@H]1C[C@@H](Cl)CC[C@H]1F

| conformer | shape | energy above the lowest (eV) |
| --- | --- | --- |
| 1 | C2 on C3 axial; Cl6 on C5 equatorial; F10 on C9 axial | 0.000 |
| 2 | C2 on C3 equatorial; Cl6 on C5 axial; F10 on C9 equatorial | 0.026 |
| 3 | differs in other angles | 0.321 |

## N#C[C@@H]1C[C@H](Cl)CC[C@@H]1F

| conformer | shape | energy above the lowest (eV) |
| --- | --- | --- |
| 1 | C2 on C3 equatorial; Cl6 on C5 equatorial; F10 on C9 axial | 0.000 |
| 2 | C2 on C3 axial; Cl6 on C5 axial; F10 on C9 equatorial | 0.104 |
| 3 | differs in other angles | 0.282 |
| 4 | differs in other angles | 0.322 |